## Computed electron affinities of radicals (isolated molecules, 298.15 K, machine-learned potential, ±0.5 kcal/mol)

radical,anion,electron affinity (kcal/mol)
[CH2]C(=O)CC(C)N=[N+]=[N-],[CH2-]C(=O)CC(C)N=[N+]=[N-],51.5
CC(=O)[CH]C(C)N=[N+]=[N-],CC(=O)[CH-]C(C)N=[N+]=[N-],53.2